# Conformers (computed, gas phase, atoms numbered as in the SMILES, hydrogens last, ±0.004 eV)

## O=C(O)[C@@H](Cc1ccccc1)Nc1ccco1

conformer  shape                                                                                                                         ΔE (eV)
1          O1-C2-O3-H18 -179°; O1-C2-C4-C5 36°; C2-C4-C5-C6 73°; C4-C5-C6-C7 -82°; C2-C4-N12-C13 152°                                    0.000
2          O1-C2-O3-H18 -179°; O1-C2-C4-C5 36°; C2-C4-C5-C6 72°; C4-C5-C6-C7 91°; C2-C4-N12-C13 155°                                     0.006
3          O1-C2-O3-H18 176°; O1-C2-C4-C5 79°; C2-C4-C5-C6 180°; C4-C5-C6-C7 72°; C2-C4-N12-C13 81°                                      0.007
4          O1-C2-O3-H18 0°; O1-C2-C4-C5 -116°; C2-C4-C5-C6 -175°; C4-C5-C6-C7 -89°; C2-C4-N12-C13 131°; hydrogen bond N12-H···O1 2.17 Å  0.011
5          O1-C2-O3-H18 -179°; O1-C2-C4-C5 60°; C2-C4-C5-C6 72°; C4-C5-C6-C7 99°; C2-C4-N12-C13 102°                                     0.036

## C=CCC(=O)N(C)CNC(C)=O

conformer  shape                                                                                      ΔE (eV)
1          C1-C2-C3-C4 -128°; C2-C3-C4-O5 -90°; C3-C4-N6-C7 -4°; C4-N6-C8-N9 70°; N6-C8-N9-C10 78°    0.000
2          C1-C2-C3-C4 -129°; C2-C3-C4-O5 -98°; C3-C4-N6-C7 11°; C4-N6-C8-N9 -67°; N6-C8-N9-C10 -77°  0.010
3          C1-C2-C3-C4 -131°; C2-C3-C4-O5 -5°; C3-C4-N6-C7 12°; C4-N6-C8-N9 -67°; N6-C8-N9-C10 -80°   0.024
4          C1-C2-C3-C4 -2°; C2-C3-C4-O5 101°; C3-C4-N6-C7 -9°; C4-N6-C8-N9 67°; N6-C8-N9-C10 78°      0.024
5          C1-C2-C3-C4 129°; C2-C3-C4-O5 4°; C3-C4-N6-C7 11°; C4-N6-C8-N9 -66°; N6-C8-N9-C10 -77°     0.026

## CSCNC(=O)Cc1ccco1

conformer  shape                                                                                     ΔE (eV)
1          C1-S2-C3-N4 63°; S2-C3-N4-C5 -105°; C3-N4-C5-O6 -10°; N4-C5-C7-C8 -31°; C5-C7-C8-C9 105°  0.000
2          C1-S2-C3-N4 -61°; S2-C3-N4-C5 104°; C3-N4-C5-O6 14°; N4-C5-C7-C8 67°; C5-C7-C8-C9 98°     0.004
3          C1-S2-C3-N4 65°; S2-C3-N4-C5 -103°; C3-N4-C5-O6 -5°; N4-C5-C7-C8 31°; C5-C7-C8-C9 106°    0.022
4          C1-S2-C3-N4 65°; S2-C3-N4-C5 -105°; C3-N4-C5-O6 -5°; N4-C5-C7-C8 15°; C5-C7-C8-C9 108°    0.024

## C=C[C@@H](Cl)C[C@H](C=C)[N+](=O)[O-]

conformer  shape                                                                                        ΔE (eV)
1          C1-C2-C3-Cl4 124°; C2-C3-C5-C6 63°; C3-C5-C6-C7 178°; C5-C6-C7-C8 122°; C5-C6-N9-O10 57°     0.000
2          C1-C2-C3-Cl4 118°; C2-C3-C5-C6 178°; C3-C5-C6-C7 -63°; C5-C6-C7-C8 117°; C5-C6-N9-O10 -118°  0.003
3          C1-C2-C3-Cl4 -4°; C2-C3-C5-C6 173°; C3-C5-C6-C7 -63°; C5-C6-C7-C8 116°; C5-C6-N9-O10 64°     0.031
4          C1-C2-C3-Cl4 124°; C2-C3-C5-C6 60°; C3-C5-C6-C7 -178°; C5-C6-C7-C8 1°; C5-C6-N9-O10 31°      0.041
5          C1-C2-C3-Cl4 -4°; C2-C3-C5-C6 -64°; C3-C5-C6-C7 -170°; C5-C6-C7-C8 122°; C5-C6-N9-O10 -138°  0.049

## C[C@@H](c1ccccc1)N1CCc2cnc(C#CC3CC3)cc21

conformer  shape                                 ΔE (eV)
1          C1-C2-C3-C4 84°; C1-C2-N9-C10 38°     0.000
2          C1-C2-C3-C4 85°; C1-C2-N9-C10 38°     0.012
3          C1-C2-C3-C4 -164°; C1-C2-N9-C10 -75°  0.023
4          C1-C2-C3-C4 -157°; C1-C2-N9-C10 -74°  0.024
5          C1-C2-C3-C4 36°; C1-C2-N9-C10 -69°    0.026

## C[C@@H]1CC[C@@H](N(O)C(C)(C)C)SC1

conformer  shape                                                                                              ΔE (eV)
1          C4-C5-N6-O7 63°; C5-N6-O7-H23 -112°; C5-N6-C8-C9 163°; C1 on C2 equatorial; N6 on C5 equatorial    0.000
2          C4-C5-N6-O7 62°; C5-N6-O7-H23 53°; C5-N6-C8-C9 -78°; C1 on C2 equatorial; N6 on C5 equatorial      0.006
3          C4-C5-N6-O7 77°; C5-N6-O7-H23 52°; C5-N6-C8-C9 -63°                                                0.033
4          C4-C5-N6-O7 74°; C5-N6-O7-H23 -122°; C5-N6-C8-C9 171°                                              0.111
5          C4-C5-N6-O7 -153°; C5-N6-O7-H23 113°; C5-N6-C8-C9 -167°; C1 on C2 equatorial; N6 on C5 equatorial  0.153